**Enthalpies of isomers (calculated, gas phase, 298.15 K, ±1 kJ/mol)**

C7H10O4

isomer	relative enthalpy (kJ/mol)
CC(=O)[C@H]1C[C@@H](C(=O)O)[C@H]1O	7.2
CC(=O)[C@H]1C[C@@H](C(=O)O)[C@@H]1O	6.7
CC(=O)[C@H]1C[C@H](C(=O)O)[C@H]1O	3.0
CC(=O)[C@H]1C[C@H](C(=O)O)[C@@H]1O	0.0

C10H15NOS

isomer	relative enthalpy (kJ/mol)
C=CC[C@H](C=C)S/C=C/NC(C)=O	15.2
C=CC[C@H](C=C)S/C=C\NC(C)=O	0.0

C13H14F2O

isomer	relative enthalpy (kJ/mol)
FC(F)c1ccc(O[C@H]2CC[C@H]3C[C@H]32)cc1	3.3
FC(F)c1ccc(O[C@H]2CC[C@@H]3C[C@@H]32)cc1	0.0